Heats of reaction (calculated, gas phase, 298.15 K, machine-learned potential, ±0.7 kcal/mol):

reaction,type,reaction enthalpy (kcal/mol)
C=CN1CCC(CO)CC1 + hydrogen bromide (Br) = OCC1CCN(CCBr)CC1,addition of hydrogen bromide to the C=C bond,-10.7
C=CN1CCC(CO)CC1 + chlorine (ClCl) = C=CN1CCC(C(O)Cl)CC1 + hydrogen chloride (Cl),chlorination of a saturated carbon,-34.7
C=CN1CCC(CO)CC1 = C=CN1CCC(C=O)CC1 + hydrogen ([H][H]),loss of hydrogen from the alcohol,17.3
C=CN1CCC(CO)CC1 + hydrogen bromide (Br) = CC(Br)N1CCC(CO)CC1,addition of hydrogen bromide to the C=C bond,-20.0
CC(=O)OCNc1cccc(C=O)c1 + hydrogen cyanide (C#N) = CC(=O)OCNc1cccc(C(O)C#N)c1,addition of hydrogen cyanide to the carbonyl group,-8.7
CC(=O)OCNc1cccc(C=O)c1 + methanol (CO) = COC(O)c1cccc(NCOC(C)=O)c1,addition of methanol to the carbonyl group,-7.6
CC(=O)OCNc1cccc(C=O)c1 + hydrogen ([H][H]) = CC(=O)OCNc1cccc(CO)c1,hydrogenation of the C=O bond,-13.4
CC(=O)OCNc1cccc(C=O)c1 + methylamine (CN) = CN=Cc1cccc(NCOC(C)=O)c1 + water (O),imine formation with methylamine,-4.4